Reaction thermochemistry (calculated, gas phase, 298.15 K, ±0.03 eV):

reaction                                                                                                           ΔH (eV)  ΔG (eV)
CC(CCS)N[N+](=O)[O-] + ClCl (chlorine) → O=[N+]([O-])NC(CCl)CCS + Cl (hydrogen chloride)                           -1.129   -1.137
CC(CCS)N[N+](=O)[O-] + C (methane) → CC (ethane) + O=[N+]([O-])NCCCS                                               0.218    0.163
CC(CCS)N[N+](=O)[O-] + ClCl (chlorine) → CC(CC(S)Cl)N[N+](=O)[O-] + Cl (hydrogen chloride)                         -1.202   -1.199
CC(CCS)S(C)(=O)=O + ClCl (chlorine) → CC(Cl)(CCS)S(C)(=O)=O + Cl (hydrogen chloride)                               -1.190   -1.170
CC(CCS)S(C)(=O)=O + ClCl (chlorine) → CS(=O)(=O)C(CCl)CCS + Cl (hydrogen chloride)                                 -1.177   -1.140
CC(CCS)S(C)(=O)=O + C (methane) → CC (ethane) + CS(=O)(=O)CCCS                                                     0.157    0.128
CC(CCS)[N+](=O)[O-] + 3 [H][H] (hydrogen) → CC(N)CCS + 2 O (water)                                                 -4.414   -4.277
CC(CCS)[N+](=O)[O-] + C (methane) → CCCS + CC[N+](=O)[O-]                                                          0.299    0.166
CC(CCS)[N+](=O)[O-] + ClCl (chlorine) → CC(C(Cl)CS)[N+](=O)[O-] + Cl (hydrogen chloride)                           -1.192   -1.163
CC(CCS)[N+](=O)[O-] + ClCl (chlorine) → O=[N+]([O-])C(CCl)CCS + Cl (hydrogen chloride)                             -1.075   -1.053
CC(CC[N+](=O)[O-])C(C)(C)C + 3 [H][H] (hydrogen) → CC(CCN)C(C)(C)C + 2 O (water)                                   -4.382   -4.244
CC(CC[N+](=O)[O-])C(C)(C)C + C (methane) → CC(C)C(C)(C)C + CC[N+](=O)[O-]                                          0.121    0.005
CC(CC[N+](=O)[O-])C(C)(C)C + ClCl (chlorine) → CC(CC[N+](=O)[O-])C(C)(C)CCl + Cl (hydrogen chloride)               -1.231   -1.203
CC(CC[N+](=O)[O-])C(C)(C)C + ClCl (chlorine) → CC(C)(C)C(C)(Cl)CC[N+](=O)[O-] + Cl (hydrogen chloride)             -1.365   -1.297
CC(CC[N+](=O)[O-])Cc1ccccc1 + O[N+](=O)[O-] (nitric acid) → CC(CC[N+](=O)[O-])Cc1ccc([N+](=O)[O-])cc1 + O (water)  -1.341   -1.271
CC(CC[N+](=O)[O-])Cc1ccccc1 + ClCl (chlorine) → CC(CC[N+](=O)[O-])Cc1ccccc1Cl + Cl (hydrogen chloride)             -1.292   -1.249
CC(CC[N+](=O)[O-])Cc1ccccc1 + 3 [H][H] (hydrogen) → CC(CCN)Cc1ccccc1 + 2 O (water)                                 -4.395   -4.269
CC(CC[N+](=O)[O-])Cc1ccccc1 + ClCl (chlorine) → O=[N+]([O-])CCC(CCl)Cc1ccccc1 + Cl (hydrogen chloride)             -1.214   -1.170
CC(CC[N+](=O)[O-])OS(=O)(=O)O + 3 [H][H] (hydrogen) → CC(CCN)OS(=O)(=O)O + 2 O (water)                             -4.676   -4.530
CC(CC[N+](=O)[O-])OS(=O)(=O)O + O (water) → CC(O)CC[N+](=O)[O-] + O=S(=O)(O)O                                      0.314    0.184
CC(CC[N+](=O)[O-])OS(=O)(=O)O + ClCl (chlorine) → O=[N+]([O-])CCC(CCl)OS(=O)(=O)O + Cl (hydrogen chloride)         -1.137   -1.116
CC(CC[N+](=O)[O-])OS(=O)(=O)O + ClCl (chlorine) → CC(OS(=O)(=O)O)C(Cl)C[N+](=O)[O-] + Cl (hydrogen chloride)       -1.116   -1.094